**Calculated bond lengths and angles (isolated molecules, atoms numbered as in the SMILES, hydrogens last)**

**CCOc1nc(O)c(Cl)nc1Cc1cnc(Br)nc1OCN**

{"bond": "C1-C2", "length_angstrom": 1.507}
{"bond": "C2-O3", "length_angstrom": 1.439}
{"bond": "O3-C4", "length_angstrom": 1.338}
{"bond": "C4:N5", "length_angstrom": 1.320}
{"bond": "N5:C6", "length_angstrom": 1.325}
{"bond": "C6-O7", "length_angstrom": 1.339}
{"bond": "C6:C8", "length_angstrom": 1.394}
{"bond": "C8-Cl9", "length_angstrom": 1.735}
{"bond": "C8:N10", "length_angstrom": 1.317}
{"bond": "N10:C11", "length_angstrom": 1.326}
{"bond": "C11-C12", "length_angstrom": 1.504}
{"bond": "C12-C13", "length_angstrom": 1.503}
{"bond": "C13:C14", "length_angstrom": 1.377}
{"bond": "C14:N15", "length_angstrom": 1.347}
{"bond": "N15:C16", "length_angstrom": 1.312}
{"bond": "C16-Br17", "length_angstrom": 1.890}
{"bond": "C16:N18", "length_angstrom": 1.329}
{"bond": "N18:C19", "length_angstrom": 1.328}
{"bond": "C19-O20", "length_angstrom": 1.327}
{"bond": "O20-C21", "length_angstrom": 1.466}
{"bond": "C21-N22", "length_angstrom": 1.412}
{"bond": "C11:C4", "length_angstrom": 1.409}
{"bond": "C19:C13", "length_angstrom": 1.407}

{"angle": "C1-C2-O3", "value_degrees": 106.6}
{"angle": "C2-O3-C4", "value_degrees": 117.1}
{"angle": "O3-C4-N5", "value_degrees": 120.1}
{"angle": "O3-C4-C11", "value_degrees": 116.9}
{"angle": "N5-C4-C11", "value_degrees": 123.0}
{"angle": "C4-N5-C6", "value_degrees": 117.1}
{"angle": "N5-C6-O7", "value_degrees": 116.2}
{"angle": "N5-C6-C8", "value_degrees": 120.4}
{"angle": "O7-C6-C8", "value_degrees": 123.5}
{"angle": "C6-C8-Cl9", "value_degrees": 119.0}
{"angle": "C6-C8-N10", "value_degrees": 122.5}
{"angle": "Cl9-C8-N10", "value_degrees": 118.6}
{"angle": "C8-N10-C11", "value_degrees": 118.2}
{"angle": "N10-C11-C12", "value_degrees": 119.6}

**C[C@H](OCc1ccsn1)c1cccc(C(=O)[C@H]2NCCO2)c1**

{"bond": "C1-C2", "length_angstrom": 1.516}
{"bond": "C2-O3", "length_angstrom": 1.426}
{"bond": "O3-C4", "length_angstrom": 1.417}
{"bond": "C4-C5", "length_angstrom": 1.502}
{"bond": "C5:C6", "length_angstrom": 1.421}
{"bond": "C6:C7", "length_angstrom": 1.366}
{"bond": "C7:S8", "length_angstrom": 1.701}
{"bond": "S8:N9", "length_angstrom": 1.645}
{"bond": "C2-C10", "length_angstrom": 1.513}
{"bond": "C10:C11", "length_angstrom": 1.393}
{"bond": "C11:C12", "length_angstrom": 1.392}
{"bond": "C12:C13", "length_angstrom": 1.388}
{"bond": "C13:C14", "length_angstrom": 1.398}
{"bond": "C14-C15", "length_angstrom": 1.484}
{"bond": "C15=O16", "length_angstrom": 1.215}
{"bond": "C15-C17", "length_angstrom": 1.533}
{"bond": "C17-N18", "length_angstrom": 1.434}
{"bond": "N18-C19", "length_angstrom": 1.462}
{"bond": "C19-C20", "length_angstrom": 1.522}
{"bond": "C20-O21", "length_angstrom": 1.428}
{"bond": "C14:C22", "length_angstrom": 1.393}
{"bond": "N9:C5", "length_angstrom": 1.321}
{"bond": "C22:C10", "length_angstrom": 1.391}
{"bond": "O21-C17", "length_angstrom": 1.448}

{"angle": "C1-C2-O3", "value_degrees": 106.7}
{"angle": "C1-C2-C10", "value_degrees": 111.5}
{"angle": "O3-C2-C10", "value_degrees": 111.2}
{"angle": "C2-O3-C4", "value_degrees": 113.7}
{"angle": "O3-C4-C5", "value_degrees": 113.4}
{"angle": "C4-C5-C6", "value_degrees": 125.1}
{"angle": "C4-C5-N9", "value_degrees": 118.9}
{"angle": "C6-C5-N9", "value_degrees": 116.0}
{"angle": "C5-C6-C7", "value_degrees": 110.3}
{"angle": "C6-C7-S8", "value_degrees": 108.9}
{"angle": "C7-S8-N9", "value_degrees": 95.4}
{"angle": "S8-N9-C5", "value_degrees": 109.3}
{"angle": "C2-C10-C11", "value_degrees": 121.2}
{"angle": "C2-C10-C22", "value_degrees": 119.8}